## Heats of reaction (calculated, gas phase, 298.15 K, ±2 kJ/mol)

reaction                                               type                                           ΔH (kJ/mol)
C=CC(C)CCSC + BrBr (bromine) ⇌ CSCCC(C)C(Br)CBr        addition of bromine to the C=C bond            -126.3
C=CC(C)CCSC + O (water) ⇌ CSCCC(C)CCO                  addition of water to the C=C bond              -30.9
C=CC(C)CCSC + C (methane) ⇌ C=CC(C)C + CCSC            exchange of groups with methane                13.2
C=CC(C)CCSC + Cl (hydrogen chloride) ⇌ CSCCC(C)C(C)Cl  addition of hydrogen chloride to the C=C bond  -68.6